Conformers of COc1cnnc(C(=O)O)c1N(C)C (computed, isolated molecules, atoms numbered as in the SMILES, hydrogens last, machine-learned potential, ±0.4 kJ/mol)

| conformer | shape | ΔE (kJ/mol) |
| --- | --- | --- |
| 1 | C1-O2-C3-C4 -2°; N6-C7-C8-O9 163°; C7-C8-O10-H19 5°; C7-C11-N12-C13 -37°; hydrogen bond O10-H···N6 1.90 Å | 0.0 |
| 2 | C1-O2-C3-C4 -101°; N6-C7-C8-O9 -164°; C7-C8-O10-H19 -4°; C7-C11-N12-C13 40°; hydrogen bond O10-H···N6 1.90 Å | 10.3 |
| 3 | C1-O2-C3-C4 -105°; N6-C7-C8-O9 -161°; C7-C8-O10-H19 -5°; C7-C11-N12-C13 -134°; hydrogen bond O10-H···N6 1.91 Å | 10.9 |
| 4 | C1-O2-C3-C4 0°; N6-C7-C8-O9 0°; C7-C8-O10-H19 0°; C7-C11-N12-C13 -115° | 19.4 |